Conformers, computed (gas phase, atoms numbered as in the SMILES, hydrogens last, from a machine-learned potential, ±0.4 kJ/mol)

CCC[Si@](CNO)(C[N+](=O)[O-])c1nncc(S(N)(=O)=O)n1:

conformer,shape,ΔE (kJ/mol)
1,C1-C2-C3-Si4 178°; C2-C3-Si4-C5 -57°; C3-Si4-C5-N6 -41°; Si4-C5-N6-O7 -42°; C5-N6-O7-H32 -122°,0.00
2,C1-C2-C3-Si4 58°; C2-C3-Si4-C5 164°; C3-Si4-C5-N6 -85°; Si4-C5-N6-O7 174°; C5-N6-O7-H32 -125°; hydrogen bond N18-H···O11 2.15 Å,2.00
3,C1-C2-C3-Si4 -177°; C2-C3-Si4-C5 57°; C3-Si4-C5-N6 43°; Si4-C5-N6-O7 57°; C5-N6-O7-H32 -140°,2.29
4,C1-C2-C3-Si4 -178°; C2-C3-Si4-C5 -58°; C3-Si4-C5-N6 154°; Si4-C5-N6-O7 41°; C5-N6-O7-H32 126°,12.73
5,C1-C2-C3-Si4 -180°; C2-C3-Si4-C5 46°; C3-Si4-C5-N6 173°; Si4-C5-N6-O7 176°; C5-N6-O7-H32 -121°,21.95

CCCc1c(C)ccc(B(O)O)c1[C@](C)(O)C(N)=O:

conformer,shape,ΔE (kJ/mol)
1,C1-C2-C3-C4 -168°; C2-C3-C4-C5 80°; C8-C9-B10-O11 -51°; C9-B10-O11-H32 172°; C9-B10-O12-H33 13°; hydrogen bond O12-H···O19 1.80 Å,0.00
2,C1-C2-C3-C4 -178°; C2-C3-C4-C5 -83°; C8-C9-B10-O11 -61°; C9-B10-O11-H32 -9°; C9-B10-O12-H33 -175°; hydrogen bond O16-H···O19 1.95 Å; hydrogen bond N18-H···O12 2.09 Å,5.10
3,C1-C2-C3-C4 -177°; C2-C3-C4-C5 -78°; C8-C9-B10-O11 -65°; C9-B10-O11-H32 -15°; C9-B10-O12-H33 -171°,6.91
4,C1-C2-C3-C4 -68°; C2-C3-C4-C5 91°; C8-C9-B10-O11 -99°; C9-B10-O11-H32 170°; C9-B10-O12-H33 16°; hydrogen bond N18-H···O11 2.06 Å,10.00
5,C1-C2-C3-C4 -177°; C2-C3-C4-C5 78°; C8-C9-B10-O11 -133°; C9-B10-O11-H32 -177°; C9-B10-O12-H33 6°,40.19

CCCc1cc([C@](C=O)(CO)OC)c(OCC)cc1OCCN:

conformer,shape,ΔE (kJ/mol)
1,C1-C2-C3-C4 -178°; C2-C3-C4-C5 -100°; C5-C6-C7-C8 -133°; C6-C7-C8-O9 -138°; C6-C7-C10-O11 172°; hydrogen bond O11-H···O9 2.00 Å,0.00
2,C1-C2-C3-C4 64°; C2-C3-C4-C5 -102°; C5-C6-C7-C8 -149°; C6-C7-C8-O9 -147°; C6-C7-C10-O11 52°,6.98
3,C1-C2-C3-C4 -180°; C2-C3-C4-C5 -101°; C5-C6-C7-C8 9°; C6-C7-C8-O9 -106°; C6-C7-C10-O11 167°; hydrogen bond O11-H···O9 2.12 Å,14.17
4,C1-C2-C3-C4 180°; C2-C3-C4-C5 -2°; C5-C6-C7-C8 130°; C6-C7-C8-O9 -76°; C6-C7-C10-O11 -70°; hydrogen bond O11-H···O12 2.19 Å,19.91
5,C1-C2-C3-C4 179°; C2-C3-C4-C5 100°; C5-C6-C7-C8 -4°; C6-C7-C8-O9 107°; C6-C7-C10-O11 -82°,23.39